A molecule relaxed and distorted: computed positions (Å); atoms in the order of the SMILES, hydrogens last

# C=C(C)C(=S)CC(C)C

Relaxed:
atom  x (Å)   y (Å)   z (Å)
C1    -0.461  0.448   2.179
C2    0.647   0.899   1.563
C3    1.344   2.126   2.075
C4    1.203   0.222   0.378
S5    2.535   0.812   -0.372
C6    0.538   -1.007  -0.194
C7    -0.248  -0.707  -1.480
C8    -1.389  0.274   -1.244
C9    -0.771  -2.009  -2.073
H10   -1.002  -0.425  1.852
H11   -0.854  0.971   3.039
H12   1.379   2.899   1.309
H13   0.829   2.514   2.951
H14   2.377   1.904   2.338
H15   1.326   -1.720  -0.437
H16   -0.123  -1.485  0.527
H17   0.459   -0.259  -2.182
H18   -1.031  1.224   -0.849
H19   -2.110  -0.135  -0.534
H20   -1.916  0.473   -2.177
H21   0.040   -2.709  -2.269
H22   -1.295  -1.823  -3.011
H23   -1.474  -2.488  -1.389

2.596 eV higher:
atom  x (Å)   y (Å)   z (Å)
C1    -0.300  0.710   2.276
C2    0.647   0.899   1.563
C3    1.344   2.126   2.075
C4    1.203   0.222   0.378
S5    2.535   0.812   -0.372
C6    0.538   -1.007  -0.194
C7    -0.248  -0.707  -1.480
C8    -1.389  0.274   -1.244
C9    -0.771  -2.009  -2.073
H10   -1.002  -0.425  1.852
H11   -0.854  0.971   3.039
H12   1.379   2.899   1.309
H13   0.829   2.514   2.951
H14   2.377   1.904   2.338
H15   1.326   -1.720  -0.437
H16   -0.123  -1.485  0.527
H17   0.459   -0.259  -2.182
H18   -1.031  1.224   -0.849
H19   -2.110  -0.135  -0.534
H20   -1.916  0.473   -2.177
H21   0.040   -2.709  -2.269
H22   -1.295  -1.823  -3.011
H23   -1.474  -2.488  -1.389